# Computed geometry of CC(=O)O[C@@H](CN)c1ccc(N)cc1, C10H14N2O2 (isolated molecules, Å, at the energy minimum)

28
CC(=O)O[C@@H](CN)c1ccc(N)cc1 C10H14N2O2
C 2.0434 -3.1389 -0.1983
C 1.5276 -1.9529 0.5612
O 1.0172 -1.9917 1.6503
O 1.7023 -0.8184 -0.1455
C 1.1562 0.3839 0.4487
C 1.9440 1.5346 -0.1640
N 3.3775 1.5088 0.0722
C -0.3180 0.4818 0.1865
C -1.2173 0.6528 1.2342
C -2.5784 0.7884 0.9968
C -3.0755 0.7428 -0.3059
N -4.4351 0.9362 -0.5579
C -2.1782 0.5579 -1.3609
C -0.8197 0.4322 -1.1145
H 3.0379 -2.9365 -0.5878
H 1.3865 -3.3273 -1.0460
H 2.0566 -4.0058 0.4524
H 1.3336 0.3376 1.5235
H 1.5344 2.4649 0.2293
H 1.7705 1.5423 -1.2409
H 3.5758 1.5706 1.0623
H 3.7602 0.6294 -0.2492
H -0.8508 0.6642 2.2523
H -3.2616 0.9219 1.8256
H -4.7596 0.5206 -1.4151
H -5.0362 0.6988 0.2130
H -2.5504 0.5202 -2.3768
H -0.1430 0.2814 -1.9454

Rotational constants (GHz): 1.087, 0.408, 0.352